Relaxed molecules: calculated positions (Å); atoms in the order of the SMILES, hydrogens last

N1: at (1.079, -0.500, -2.139)
C2: at (-0.351, -0.780, -2.059)
C3: at (-1.095, 0.524, -2.098)
N4: at (-1.989, 0.926, -1.291)
C5: at (-2.423, 0.138, -0.218)
O6: at (-3.191, -0.789, -0.342)
C7: at (-1.913, 0.621, 1.129)
C8: at (-0.429, 0.391, 1.245)
C9: at (0.060, -0.878, 1.559)
C10: at (1.425, -1.124, 1.622)
C11: at (2.313, -0.084, 1.374)
Cl12: at (4.016, -0.381, 1.450)
C13: at (1.853, 1.188, 1.061)
C14: at (0.483, 1.415, 0.994)
H15: at (1.417, -0.160, -1.248)
H16: at (1.593, -1.343, -2.349)
H17: at (-0.639, -1.341, -2.950)
H18: at (-0.658, -1.366, -1.190)
H19: at (-0.809, 1.196, -2.905)
H20: at (-2.454, 0.069, 1.894)
H21: at (-2.136, 1.683, 1.225)
H22: at (-0.636, -1.685, 1.752)
H23: at (1.803, -2.106, 1.867)
H24: at (2.558, 1.984, 0.872)
H25: at (0.119, 2.402, 0.745)

Bonds of each atom but hydrogen, with their lengths:
N1: C2 1.459, H15 1.012, H16 1.009
C2: N1 1.459, C3 1.502, H17 1.092, H18 1.092
C3: C2 1.502, N4 1.270, H19 1.088
N4: C3 1.270, C5 1.400
C5: N4 1.400, O6 1.210, C7 1.519
O6: C5 1.210
C7: C5 1.519, C8 1.506, H20 1.087, H21 1.089
C8: C7 1.506, C9 1.396, C14 1.394
C9: C8 1.396, C10 1.388, H22 1.083
C10: C9 1.388, C11 1.390, H23 1.080
C11: C10 1.390, Cl12 1.730, C13 1.388
Cl12: C11 1.730
C13: C11 1.388, C14 1.390, H24 1.080
C14: C8 1.394, C13 1.390, H25 1.081

Double bonds: C3=N4, C5=O6
Aromatic bonds: C8:C9, C8:C14, C9:C10, C10:C11, C11:C13, C13:C14

C3=N4 Z: C2 and C5 on the same side

SMILES: NC/C=N\C(=O)Cc1ccc(Cl)cc1


C1: at (0.285, -4.117, 1.290)
C2: at (0.902, -3.213, 0.784)
C3: at (1.620, -2.112, 0.152)
C4: at (0.712, -1.178, -0.634)
O5: at (1.032, -0.779, -1.728)
C6: at (-0.589, -0.760, 0.017)
C7: at (-0.942, 0.670, -0.348)
C8: at (0.077, 1.632, 0.224)
O9: at (1.039, 1.223, 0.848)
C10: at (-0.100, 3.086, 0.017)
C11: at (-1.110, 3.629, -0.665)
H12: at (-0.244, -4.920, 1.738)
H13: at (2.096, -1.495, 0.918)
H14: at (2.392, -2.480, -0.520)
H15: at (-1.362, -1.445, -0.338)
H16: at (-0.519, -0.886, 1.096)
H17: at (-0.959, 0.788, -1.433)
H18: at (-1.933, 0.935, 0.023)
H19: at (0.671, 3.700, 0.466)
H20: at (-1.880, 3.024, -1.122)
H21: at (-1.187, 4.699, -0.788)

Bonds of each atom but hydrogen, with their lengths:
C1: C2 1.206, H12 1.061
C2: C1 1.206, C3 1.458
C3: C2 1.458, C4 1.521, H13 1.093, H14 1.088
C4: C3 1.521, O5 1.208, C6 1.514
O5: C4 1.208
C6: C4 1.514, C7 1.517, H15 1.092, H16 1.089
C7: C6 1.517, C8 1.514, H17 1.092, H18 1.091
C8: C7 1.514, O9 1.217, C10 1.479
O9: C8 1.217
C10: C8 1.479, C11 1.334, H19 1.083
C11: C10 1.334, H20 1.081, H21 1.080

Double bonds: C4=O5, C8=O9, C10=C11
Triple bond: C1#C2

SMILES: C#CCC(=O)CCC(=O)C=C


C1: at (-1.840, -1.461, 1.355)
C2: at (-0.732, -1.029, 1.947)
C3: at (0.268, -0.122, 1.299)
O4: at (-0.113, 0.139, -0.037)
C5: at (0.263, 1.339, -0.554)
C6: at (0.112, 1.626, -1.844)
C7: at (-0.426, 0.661, -2.832)
F8: at (0.455, 0.506, -3.861)
F9: at (-1.576, 1.140, -3.387)
C10: at (1.649, -0.757, 1.291)
F11: at (2.026, -1.027, 2.564)
F12: at (2.547, 0.121, 0.781)
H13: at (-2.090, -1.168, 0.346)
H14: at (-2.522, -2.114, 1.879)
H15: at (-0.488, -1.327, 2.959)
H16: at (0.350, 0.814, 1.862)
H17: at (0.674, 2.050, 0.150)
H18: at (0.394, 2.603, -2.205)
H19: at (-0.636, -0.320, -2.416)
H20: at (1.688, -1.673, 0.704)

Bonds of each atom but hydrogen, with their lengths:
C1: C2 1.328, H13 1.080, H14 1.080
C2: C1 1.328, C3 1.498, H15 1.083
C3: C2 1.498, O4 1.414, C10 1.520, H16 1.095
O4: C3 1.414, C5 1.360
C5: O4 1.360, C6 1.330, H17 1.082
C6: C5 1.330, C7 1.482, H18 1.079
C7: C6 1.482, F8 1.363, F9 1.364, H19 1.086
F8: C7 1.363
F9: C7 1.364
C10: C3 1.520, F11 1.355, F12 1.356, H20 1.089
F11: C10 1.355
F12: C10 1.356

Double bonds: C1=C2, C5=C6

C3 [C@H]: H16, O4, C10 anticlockwise seen from C2
C5=C6 Z: O4 and C7 on the same side

SMILES: C=C[C@H](O/C=C\C(F)F)C(F)F


F1: at (-0.691, -4.234, 1.025)
C2: at (-0.274, -4.144, -0.248)
F3: at (0.784, -4.951, -0.373)
F4: at (-1.252, -4.650, -1.013)
C5: at (0.066, -2.732, -0.628)
C6: at (-1.142, -1.814, -0.522)
C7: at (-0.799, -0.367, -0.794)
Cl8: at (-0.222, -0.181, -2.504)
O9: at (0.174, 0.026, 0.107)
C10: at (0.362, 1.370, 0.343)
C11: at (1.182, 1.664, 1.429)
C12: at (1.428, 2.985, 1.763)
C13: at (0.859, 4.017, 1.019)
C14: at (0.050, 3.710, -0.063)
C15: at (-0.205, 2.385, -0.416)
H16: at (0.451, -2.752, -1.646)
H17: at (0.864, -2.400, 0.033)
H18: at (-1.917, -2.122, -1.221)
H19: at (-1.556, -1.857, 0.486)
H20: at (-1.678, 0.270, -0.728)
H21: at (1.607, 0.848, 1.996)
H22: at (2.060, 3.210, 2.610)
H23: at (1.050, 5.048, 1.282)
H24: at (-0.389, 4.501, -0.654)
H25: at (-0.812, 2.170, -1.282)

Bonds of each atom but hydrogen, with their lengths:
F1: C2 1.343
C2: F1 1.343, F3 1.337, F4 1.341, C5 1.501
F3: C2 1.337
F4: C2 1.341
C5: C2 1.501, C6 1.521, H16 1.089, H17 1.088
C6: C5 1.521, C7 1.512, H18 1.088, H19 1.091
C7: C6 1.512, Cl8 1.814, O9 1.383, H20 1.088
Cl8: C7 1.814
O9: C7 1.383, C10 1.377
C10: O9 1.377, C11 1.392, C15 1.388
C11: C10 1.392, C12 1.385, H21 1.081
C12: C11 1.385, C13 1.394, H22 1.080
C13: C12 1.394, C14 1.385, H23 1.081
C14: C13 1.385, C15 1.395, H24 1.081
C15: C10 1.388, C14 1.395, H25 1.079

Aromatic bonds: C10:C11, C10:C15, C11:C12, C12:C13, C13:C14, C14:C15

C7 [C@H]: H20, Cl8, O9 anticlockwise seen from C6

SMILES: FC(F)(F)CC[C@H](Cl)Oc1ccccc1